# Reaction energies (calculated, gas phase, 298.15 K, ±3 kJ/mol)

| reaction | reaction enthalpy (kJ/mol) | ΔG (kJ/mol) |
| --- | --- | --- |
| COC(=O)CNC(=O)C(N)OC + methane, C → COC(=O)CNC(C)=O + COCN | 20 | 5 |
| COC(=O)CNC(=O)C(N)OC + water, O → COC(=O)CN + COC(N)C(=O)O | 38 | 28 |
| COC(=O)CNC(=O)C(N)OC + methane, C → COC(=O)CNC=O + COC(C)N | 30 | 18 |
| COC(=O)CNC(=O)C(N)OC + chlorine, ClCl → COC(=O)CNC(=O)C(N)OCCl + hydrogen chloride, Cl | -133 | -130 |
| COC(=O)CNC(=O)C(N)OC + chlorine, ClCl → COC(=O)C(Cl)NC(=O)C(N)OC + hydrogen chloride, Cl | -109 | -107 |
| COC(=O)CNC(=O)C(N)OC + water, O → methanol, CO + COC(N)C(=O)NCC(=O)O | 23 | 20 |
| COC(=O)CNC(=O)C(N)S + water, O → methanol, CO + NC(S)C(=O)NCC(=O)O | 22 | 16 |
| COC(=O)CNC(=O)C(N)S + water, O → COC(=O)CN + NC(S)C(=O)O | 33 | 24 |
| COC(=O)CNC(=O)C(N)S + methane, C → CCNC(=O)C(N)S + methyl formate, COC=O | 35 | 26 |
| COC(=O)CNC(=O)C(N)S + chlorine, ClCl → COC(=O)C(Cl)NC(=O)C(N)S + hydrogen chloride, Cl | -113 | -110 |
| COC(=O)CNC(=O)C(N)S + chlorine, ClCl → COC(=O)CNC(=O)C(N)(S)Cl + hydrogen chloride, Cl | -127 | -122 |
| COC(=O)CNC(=O)C(N)S + methane, C → CC(N)S + COC(=O)CNC=O | 33 | 22 |
| COC(=O)CNC(=O)C(N)SC + water, O → COC(=O)CN + CSC(N)C(=O)O | 33 | 24 |
| COC(=O)CNC(=O)C(N)SC + methane, C → COC(=O)CNC=O + CSC(C)N | 36 | 23 |
| COC(=O)CNC(=O)C(N)SC + water, O → methanol, CO + CSC(N)C(=O)NCC(=O)O | 27 | 26 |
| COC(=O)CNC(=O)C(N)SC + chlorine, ClCl → COC(=O)CNC(=O)C(N)SCCl + hydrogen chloride, Cl | -109 | -102 |
| COC(=O)CNC(=O)C(N)SC + chlorine, ClCl → COC(=O)C(Cl)NC(=O)C(N)SC + hydrogen chloride, Cl | -115 | -111 |
| COC(=O)CNC(=O)C(N)SC + hydrogen peroxide, OO → COC(=O)CNC(=O)C(N)S(C)=O + water, O | -228 | -217 |
| COC(=O)CNC(=O)C(N)SC + methane, C → CNC(=O)C(N)SC + methyl acetate, COC(C)=O | 14 | -1 |